## Geometry and vibrations (calculated, isolated molecules, Å, at the energy minimum)

### CO[C@@]1(C)CC[C@H](NO)CCS1, C8H17NO2S

29
CO[C@@]1(C)CC[C@H](NO)CCS1
H -1.80 -0.20 -0.30
N -1.72 1.31 -2.62
O -1.14 1.53 -3.92
H -0.45 -2.09 2.64
H 2.99 -0.56 3.23
C 0.25 -0.43 1.42
C -0.76 -1.09 2.34
H 2.25 -1.90 2.33
H -1.47 2.40 -4.14
H 2.00 -1.30 -1.73
H -1.72 -1.18 1.83
H -2.27 0.46 -2.75
C -1.29 0.77 -0.32
O 1.41 -0.01 2.11
S 0.64 -1.67 0.13
H -0.02 1.89 -1.62
H 0.71 0.16 -3.11
H 1.88 0.16 -0.78
H -2.05 1.54 -0.21
C -0.64 0.99 -1.68
C 0.23 -0.16 -2.18
H -0.76 1.40 1.68
C 2.05 -0.99 2.90
H -0.89 -0.48 3.23
H 0.55 1.48 0.55
C -0.30 0.88 0.84
C 1.30 -0.65 -1.21
H -0.42 -1.01 -2.43
H 1.45 -1.25 3.78

Frequencies (harmonic, cm-1): 56, 83, 121, 139, 189, 210, 221, 231, 244, 261, 284, 307, 326, 344, 368, 420, 429, 435, 507, 537, 569, 599, 696, 780, 830, 858, 877, 910, 930, 953, 1010, 1038, 1059, 1071, 1094, 1106, 1115, 1146, 1171, 1182, 1193, 1206, 1232, 1257, 1283, 1287, 1314, 1326, 1344, 1376, 1378, 1401, 1407, 1414, 1467, 1471, 1482, 1490, 1493, 1495, 1496, 1505, 1513, 1521, 3020, 3021, 3032, 3039, 3040, 3044, 3056, 3088, 3088, 3091, 3092, 3108, 3120, 3131, 3142, 3448, 3841
Zero-point energy: 159.3 kcal/mol
Entropy at 298.15 K (vibrations below 60 cm^-1 counted as 60): 470.3 J/(mol K)
Rotational constants (GHz): 1.738, 0.453, 0.413

### C/C(O)=C/C(=O)O, C4H6O3

13
C/C(O)=C/C(=O)O
H 2.02 -1.04 -1.59
O -2.62 0.90 0.60
H -3.21 0.67 1.33
H -0.69 1.10 -1.03
H 1.51 0.62 -1.92
C -0.49 0.41 -0.22
H 2.69 0.27 -0.64
H 0.21 -1.14 1.42
C 0.69 -0.24 -0.15
O -1.38 -0.57 1.74
C 1.79 -0.08 -1.15
C -1.50 0.19 0.79
O 0.99 -1.10 0.82

Frequencies (harmonic, cm-1): 123, 148, 186, 238, 378, 420, 534, 564, 607, 691, 760, 813, 887, 948, 982, 1045, 1068, 1166, 1222, 1349, 1406, 1438, 1478, 1482, 1501, 1691, 1730, 3056, 3126, 3161, 3250, 3376, 3776
Zero-point energy: 63.8 kcal/mol
Entropy at 298.15 K (vibrations below 60 cm^-1 counted as 60): 343.3 J/(mol K)
Rotational constants (GHz): 6.099, 1.754, 1.374